## Calculated conformers of N#C[C@]12CNCN[C@H]1CC[C@H](/C(CC1CNCNC1)=N\O)[C@@H]2NO (isolated molecules, atoms numbered as in the SMILES, hydrogens last, machine-learned potential, ±0.4 kJ/mol)

conformer: shape | energy above the lowest (kJ/mol)
1: C10-C11-C12-C13 -27°; C11-C12-C13-C14 -166°; C12-C13-C14-C15 -169°; C12-N20-O21-H48 -179°; C11-C22-N23-O24 -78°; C2 on C3 axial; C22 on C3 equatorial; C9 on C8 axial; C2 on C3 equatorial; C4 on C3 axial; N7 on C8 equatorial; C12 on C11 equatorial; N23 on C22 axial; C13 on C14 equatorial | 0.0
2: C10-C11-C12-C13 -25°; C11-C12-C13-C14 -177°; C12-C13-C14-C15 -74°; C12-N20-O21-H48 -177°; C11-C22-N23-O24 -61°; C2 on C3 axial; C22 on C3 equatorial; C9 on C8 axial; C2 on C3 equatorial; C4 on C3 axial; N7 on C8 equatorial; C12 on C11 equatorial; N23 on C22 axial; C13 on C14 equatorial | 0.5
3: C10-C11-C12-C13 -21°; C11-C12-C13-C14 -171°; C12-C13-C14-C15 -167°; C12-N20-O21-H48 -179°; C11-C22-N23-O24 87°; C2 on C3 axial; C22 on C3 equatorial; C9 on C8 axial; C2 on C3 equatorial; C4 on C3 axial; N7 on C8 equatorial; C12 on C11 equatorial; N23 on C22 axial; C13 on C14 equatorial | 1.6
4: C10-C11-C12-C13 141°; C11-C12-C13-C14 166°; C12-C13-C14-C15 -70°; C12-N20-O21-H48 175°; C11-C22-N23-O24 77°; C2 on C3 axial; C22 on C3 equatorial; C9 on C8 axial; C2 on C3 equatorial; C4 on C3 axial; N7 on C8 equatorial; C12 on C11 equatorial; N23 on C22 axial; C13 on C14 equatorial; hydrogen bond O24-H···O21 2.00 Å | 6.4
5: C10-C11-C12-C13 -23°; C11-C12-C13-C14 85°; C12-C13-C14-C15 -180°; C12-N20-O21-H48 -179°; C11-C22-N23-O24 147°; C2 on C3 axial; C22 on C3 equatorial; C9 on C8 axial; C2 on C3 equatorial; C4 on C3 axial; N7 on C8 equatorial; C12 on C11 equatorial; N23 on C22 axial; C13 on C14 equatorial | 13.6